## Proton affinities of Cc1nc(CO)c[nH]1 (calculated, isolated molecules, 298.15 K, ±0.5 kcal/mol)

ion formed,atom,proton affinity (kcal/mol)
Cc1[nH]cc(CO)[nH+]1,N,233.7